# Computed bonds broken and formed (gas phase, 298.15 K, bond dissociation enthalpies in kcal/mol, ±0.6 kcal/mol)

CC(C)(C)c1ccc(S)cn1 + N -> NS + CC(C)(C)c1ccccn1: ΔH 14.9 kcal/mol
  broken: S-C in CC(C)(C)c1ccc(S)cn1 87.8, N-H in N 107.2
  formed: S-N in NS 66.6, C-H in CC(C)(C)c1ccccn1 113.5

CC(C)(C)c1ccc(S)nc1 + ClCl -> CCl + CC(C)(Cl)c1ccc(S)nc1: ΔH -22.4 kcal/mol
  broken: C-C in CC(C)(C)c1ccc(S)nc1 75.7, Cl-Cl in ClCl 57.8
  formed: C-Cl in CCl 83.6, C-Cl in CC(C)(Cl)c1ccc(S)nc1 72.3

CC(C)c1ccc(-c2ccccc2)cn1 + ClCl -> CC(CCl)c1ccc(-c2ccccc2)cn1 + Cl: ΔH -29.4 kcal/mol
  broken: C-H in CC(C)c1ccc(-c2ccccc2)cn1 102.1, Cl-Cl in ClCl 57.8
  formed: C-Cl in CC(CCl)c1ccc(-c2ccccc2)cn1 86.3, H-Cl in Cl 103.0

CC(C)c1ccc(-c2ccccc2)nc1 + Br -> CBr + CCc1ccc(-c2ccccc2)nc1: ΔH 6.3 kcal/mol
  broken: C-C in CC(C)c1ccc(-c2ccccc2)nc1 75.7, Br-H in Br 87.2
  formed: C-Br in CBr 70.2, C-H in CCc1ccc(-c2ccccc2)nc1 86.4

CC(C)c1ccc(C(=O)O)cn1 + ClCl -> Cl + CC(C)c1ncc(C(=O)O)cc1Cl: ΔH -27.5 kcal/mol
  broken: H-C in CC(C)c1ccc(C(=O)O)cn1 113.2, Cl-Cl in ClCl 57.8
  formed: H-Cl in Cl 103.0, C-Cl in CC(C)c1ncc(C(=O)O)cc1Cl 95.5